# Reaction energies (computed, gas phase, 298.15 K, from a machine-learned potential, ±4 kJ/mol)

reaction                                                                                                                                      type                                                 heat of reaction (kJ/mol)  ΔG (kJ/mol)  log10 K
CN(c1nnco1)C1([N+](=O)[O-])CCCSC1 + OO (hydrogen peroxide) -> CN(c1nnco1)C1([N+](=O)[O-])CCCS(=O)C1 + O (water)                               oxidation of the sulfur atom with hydrogen peroxide  -218                       -211         37.0
CN(c1nnco1)C1([N+](=O)[O-])CCCSC1 + ClCl (chlorine) -> CN(c1nnc(Cl)o1)C1([N+](=O)[O-])CCCSC1 + Cl (hydrogen chloride)                         chlorination of the aromatic ring                    -101                       -97          17.1
CN(c1nnncc1NCC(F)(F)F)c1cnnc2cc[nH]c12 + ClCl (chlorine) -> CN(c1nnncc1NCC(F)(F)F)c1cnnc2c(Cl)c[nH]c12 + Cl (hydrogen chloride)               chlorination of the aromatic ring                    -94                        -92          16.2
CN(c1nnncc1NCC(F)(F)F)c1cnnc2cc[nH]c12 + C (methane) -> CCNc1cnnnc1N(C)c1cnnc2cc[nH]c12 + FC(F)F (fluoroform)                                 exchange of groups with methane                      22                         10           -1.8
CN1C(C#N)CCC(B(O)O)C1(N)C=O + ClCl (chlorine) -> CN1C(Cl)(C#N)CCC(B(O)O)C1(N)C=O + Cl (hydrogen chloride)                                     chlorination of a saturated carbon                   -101                       -98          17.2
CN1C(C#N)CCC(B(O)O)C1(N)C=O + NO (hydroxylamine) -> CN1C(C#N)CCC(B(O)O)C1(N)C=NO + O (water)                                                  oxime formation                                      -54                        -48          8.5
CN1C(C(C)(C)NO)CC(NO)C1(Cl)NN -> CN1C(NN)=C(NO)CC1C(C)(C)NO + Cl (hydrogen chloride)                                                          loss of hydrogen chloride                            79                         30           -5.3
CN1C(C(C)(C)NO)CC(NO)C1(Cl)NN + O (water) -> CN1C(C(C)(C)NO)CC(NO)C1(O)NN + Cl (hydrogen chloride)                                            exchange of chlorine for hydroxyl                    6                          12           -2.1
CN1C(CCO)C(N)SC1(Cl)CC(C)(C)C + OO (hydrogen peroxide) -> CN1C(CCO)C(N)S(=O)C1(Cl)CC(C)(C)C + O (water)                                       oxidation of the sulfur atom with hydrogen peroxide  -191                       -188         32.9
CN1C(CCO)C(N)SC1(Cl)CC(C)(C)C -> CN1C(=CC(C)(C)C)SC(N)C1CCO + Cl (hydrogen chloride)                                                          loss of hydrogen chloride                            54                         6            -1.0
CN1C2CCCCCC21 + ClCl (chlorine) -> CN1C2CCC(Cl)CCC21 + Cl (hydrogen chloride)                                                                 chlorination of a saturated carbon                   -135                       -132         23.1
CN1C2CCCCCC21 + ClCl (chlorine) -> CN1C2CCCC(Cl)CC21 + Cl (hydrogen chloride)                                                                 chlorination of a saturated carbon                   -133                       -129         22.7
CN1CC(S(=O)(=O)Nc2ccccc2)CCC1(C)C(F)(F)F + C (methane) -> CN1CC(S(=O)(=O)Nc2ccccc2)CCC1(C)C + FC(F)F (fluoroform)                             exchange of groups with methane                      29                         20           -3.5
CN1CC(S(=O)(=O)Nc2ccccc2)CCC1(C)C(F)(F)F + O[N+](=O)[O-] (nitric acid) -> CN1CC(S(=O)(=O)Nc2ccc([N+](=O)[O-])cc2)CCC1(C)C(F)(F)F + O (water)  nitration of the aromatic ring with nitric acid      -123                       -116         20.3